# Bond dissociation enthalpy by substituent, computed (gas phase, 298.15 K, ±1.9 kJ/mol)

{"substituent": "carbamoyl", "molecule": "CC(C)c1ccc2c(C(N)=O)c[nH]c2c1", "product": "CC(C)c1[c]c2[nH]cc(C(N)=O)c2cc1 + [H]", "bond_dissociation_enthalpy_kj_per_mol": 472.7}
{"substituent": "methyl", "molecule": "Cc1c[nH]c2cc(C(C)C)ccc12", "product": "Cc1c[nH]c2[c]c(C(C)C)ccc12 + [H]", "bond_dissociation_enthalpy_kj_per_mol": 472.8}
{"substituent": "phenyl", "molecule": "CC(C)c1ccc2c(-c3ccccc3)c[nH]c2c1", "product": "CC(C)c1[c]c2[nH]cc(-c3ccccc3)c2cc1 + [H]", "bond_dissociation_enthalpy_kj_per_mol": 472.8}
{"substituent": "amino", "molecule": "CC(C)c1ccc2c(N)c[nH]c2c1", "product": "CC(C)c1[c]c2[nH]cc(N)c2cc1 + [H]", "bond_dissociation_enthalpy_kj_per_mol": 473.0}
{"substituent": "cyclopropyl", "molecule": "CC(C)c1ccc2c(C3CC3)c[nH]c2c1", "product": "CC(C)c1[c]c2[nH]cc(C3CC3)c2cc1 + [H]", "bond_dissociation_enthalpy_kj_per_mol": 473.7}
{"substituent": "acetoxy", "molecule": "CC(=O)Oc1c[nH]c2cc(C(C)C)ccc12", "product": "CC(=O)Oc1c[nH]c2[c]c(C(C)C)ccc12 + [H]", "bond_dissociation_enthalpy_kj_per_mol": 474.2}
{"substituent": "chloro", "molecule": "CC(C)c1ccc2c(Cl)c[nH]c2c1", "product": "CC(C)c1[c]c2[nH]cc(Cl)c2cc1 + [H]", "bond_dissociation_enthalpy_kj_per_mol": 474.2}
{"substituent": "carboxy", "molecule": "CC(C)c1ccc2c(C(=O)O)c[nH]c2c1", "product": "CC(C)c1[c]c2[nH]cc(C(=O)O)c2cc1 + [H]", "bond_dissociation_enthalpy_kj_per_mol": 474.3}

{"substituent": "phenyl", "molecule": "Brc1cnc(-c2ccccc2)nc1", "product": "Brc1[c]nc(-c2ccccc2)nc1 + [H]", "bond_dissociation_enthalpy_kj_per_mol": 448.4}
{"substituent": "vinyl", "molecule": "C=Cc1ncc(Br)cn1", "product": "C=Cc1n[c]c(Br)cn1 + [H]", "bond_dissociation_enthalpy_kj_per_mol": 448.6}
{"substituent": "benzyl", "molecule": "Brc1cnc(Cc2ccccc2)nc1", "product": "Brc1[c]nc(Cc2ccccc2)nc1 + [H]", "bond_dissociation_enthalpy_kj_per_mol": 449.9}
{"substituent": "amino", "molecule": "Nc1ncc(Br)cn1", "product": "Nc1n[c]c(Br)cn1 + [H]", "bond_dissociation_enthalpy_kj_per_mol": 450.5}
{"substituent": "hydroxymethyl", "molecule": "OCc1ncc(Br)cn1", "product": "OCc1n[c]c(Br)cn1 + [H]", "bond_dissociation_enthalpy_kj_per_mol": 452.0}
{"substituent": "chloro", "molecule": "Clc1ncc(Br)cn1", "product": "Clc1n[c]c(Br)cn1 + [H]", "bond_dissociation_enthalpy_kj_per_mol": 454.8}
{"substituent": "fluoro", "molecule": "Fc1ncc(Br)cn1", "product": "Fc1n[c]c(Br)cn1 + [H]", "bond_dissociation_enthalpy_kj_per_mol": 457.3}
{"substituent": "nitro", "molecule": "O=[N+]([O-])c1ncc(Br)cn1", "product": "O=[N+]([O-])c1n[c]c(Br)cn1 + [H]", "bond_dissociation_enthalpy_kj_per_mol": 458.2}

{"substituent": "methylthio", "molecule": "CSc1cscc1[N+](=O)[O-]", "product": "CSc1cs[c]c1[N+](=O)[O-] + [H]", "bond_dissociation_enthalpy_kj_per_mol": 500.2}
{"substituent": "benzyl", "molecule": "O=[N+]([O-])c1cscc1Cc1ccccc1", "product": "O=[N+]([O-])c1[c]scc1Cc1ccccc1 + [H]", "bond_dissociation_enthalpy_kj_per_mol": 502.0}
{"substituent": "ethyl", "molecule": "CCc1cscc1[N+](=O)[O-]", "product": "CCc1cs[c]c1[N+](=O)[O-] + [H]", "bond_dissociation_enthalpy_kj_per_mol": 502.8}
{"substituent": "bromo", "molecule": "O=[N+]([O-])c1cscc1Br", "product": "O=[N+]([O-])c1[c]scc1Br + [H]", "bond_dissociation_enthalpy_kj_per_mol": 503.1}
{"substituent": "chloro", "molecule": "O=[N+]([O-])c1cscc1Cl", "product": "O=[N+]([O-])c1[c]scc1Cl + [H]", "bond_dissociation_enthalpy_kj_per_mol": 503.6}
{"substituent": "fluoro", "molecule": "O=[N+]([O-])c1cscc1F", "product": "O=[N+]([O-])c1[c]scc1F + [H]", "bond_dissociation_enthalpy_kj_per_mol": 505.1}
{"substituent": "H", "molecule": "O=[N+]([O-])c1ccsc1", "product": "O=[N+]([O-])c1[c]scc1 + [H]", "bond_dissociation_enthalpy_kj_per_mol": 505.5}
{"substituent": "cyano", "molecule": "N#Cc1cscc1[N+](=O)[O-]", "product": "N#Cc1cs[c]c1[N+](=O)[O-] + [H]", "bond_dissociation_enthalpy_kj_per_mol": 507.5}